Calculated positions (Å) and forces (meV/Å, ±9), distorted molecules. Atoms in the order of the SMILES, hydrogens last

O=c1cc(C(F)(F)F)cc[nH]1:

Energy above the relaxed shape: 711 meV

15
positions, forces
O -1.290 2.808 0.133 -32 36 16
C -0.958 1.636 0.129 72 -40 -55
C 0.377 1.132 -0.152 -148 4 23
C 0.636 -0.198 -0.138 -105 519 530
C 2.017 -0.714 -0.432 -426 4983 6406
F 2.889 0.260 -0.683 546 990 341
F 2.490 -1.424 0.600 315 -60 1144
F 2.005 -1.431 -1.367 -188 -6415 -8419
C -0.375 -1.162 0.154 11 -11 -29
C -1.619 -0.704 0.422 -16 11 -14
N -1.884 0.633 0.408 -25 8 3
H 1.137 1.865 -0.372 9 -10 20
H -0.159 -2.218 0.163 -16 -2 24
H -2.449 -1.351 0.655 -9 -3 6
H -2.815 0.966 0.607 11 -7 2

C=C[C@@H](OC#N)[Si](C)(C)C:

Energy above the relaxed shape: 175 meV

23
positions, forces
C 1.936 0.507 2.211 -2184 1150 -398
C 0.666 0.543 1.697 2285 -70 837
C 0.135 -0.511 0.825 -554 -343 -210
O -1.158 -1.020 1.388 262 108 -85
C -1.025 -1.609 2.529 -278 594 -1421
N -0.999 -2.187 3.521 167 -688 1387
Si -0.275 0.043 -0.943 -394 1045 -89
C 1.338 0.574 -1.716 -344 620 158
C -1.478 1.498 -0.828 1286 451 -42
C -1.045 -1.371 -1.837 -1522 215 -306
H 2.561 -0.331 2.010 506 -398 47
H 2.293 1.367 2.795 -7 -662 -311
H 0.039 1.393 1.887 -253 233 71
H 0.801 -1.368 0.747 183 -88 231
H 1.218 0.923 -2.741 -109 -138 -48
H 2.036 -0.239 -1.710 517 -489 -75
H 1.785 1.407 -1.164 -69 -156 50
H -1.799 1.817 -1.814 -51 -40 -229
H -2.348 1.230 -0.268 -571 -112 459
H -0.989 2.388 -0.365 -375 -681 -186
H -1.285 -1.098 -2.881 139 -10 419
H -2.013 -1.692 -1.369 918 234 -288
H -0.381 -2.204 -1.882 446 -775 30